Reaction enthalpies from bond strengths, calculated (isolated molecules, 298.15 K, bond dissociation enthalpies in kJ/mol, machine-learned potential, ±2 kJ/mol)

CCc1cc(-c2ccccc2)no1 + O (water) -> OCCc1cc(-c2ccccc2)no1 + [H][H] (hydrogen)
Broken: C-H in CCc1cc(-c2ccccc2)no1 426.7, O-H in O (water) 496.4
Formed: C-O in OCCc1cc(-c2ccccc2)no1 398.7, H-H in [H][H] (hydrogen) 435.4
ΔH = 923.1 - 834.1 = 89.0 kJ/mol

COC(=O)c1cnsc1B(O)O + Cl (hydrogen chloride) -> CCl (chloromethane) + O=C(O)c1cnsc1B(O)O
Broken: C-O in COC(=O)c1cnsc1B(O)O 384.3, Cl-H in Cl (hydrogen chloride) 431.1
Formed: C-Cl in CCl (chloromethane) 349.7, O-H in O=C(O)c1cnsc1B(O)O 473.9
ΔH = 815.4 - 823.6 = -8.2 kJ/mol

O=C(O)NCF + S (hydrogen sulfide) -> O=C(O)NCS + F (hydrogen fluoride)
Broken: C-F in O=C(O)NCF 461.5, S-H in S (hydrogen sulfide) 380.5
Formed: C-S in O=C(O)NCS 290.6, F-H in F (hydrogen fluoride) 570.3
ΔH = 842.0 - 860.9 = -18.9 kJ/mol

COCC(O)O + F (hydrogen fluoride) -> OC(O)COCF + [H][H] (hydrogen)
Broken: C-H in COCC(O)O 405.6, F-H in F (hydrogen fluoride) 570.3
Formed: C-F in OC(O)COCF 485.0, H-H in [H][H] (hydrogen) 435.4
ΔH = 975.9 - 920.4 = 55.5 kJ/mol

C=CCC(=C=O)C(=O)OC + F (hydrogen fluoride) -> CF (fluoromethane) + C=CCC(=C=O)C(=O)O
Broken: C-O in C=CCC(=C=O)C(=O)OC 373.2, F-H in F (hydrogen fluoride) 570.3
Formed: C-F in CF (fluoromethane) 461.5, O-H in C=CCC(=C=O)C(=O)O 465.1
ΔH = 943.5 - 926.6 = 16.9 kJ/mol